Electron affinities of radicals, computed (isolated molecules, 298.15 K, from a machine-learned potential, ±0.5 kcal/mol)

radical: anion; electron affinity (kcal/mol)
- [O]c1cc2cccc(S)c2[nH]1: [O-]c1cc2cccc(S)c2[nH]1; 52.4
- Oc1cc2cccc([S])c2[nH]1: Oc1cc2cccc([S-])c2[nH]1; 54.6
- OC1=Cc2cccc(S)c2[N]1: Oc1cc2cccc(S)c2[n-]1; 58.9